A relaxed molecule: computed positions (Å); atoms in no particular order

C1: at (0.200, 1.421, 0.876)
H2: at (-1.615, 1.764, -2.514)
H3: at (-1.469, -0.971, -0.245)
C4: at (-0.572, 2.142, 1.777)
C5: at (0.094, -0.494, 2.318)
H6: at (0.547, 1.898, -0.027)
H7: at (0.373, -2.662, -0.397)
C8: at (-1.012, 1.532, 2.944)
C9: at (0.501, -1.653, -0.786)
O10: at (2.911, 0.985, -0.543)
O11: at (-0.649, 0.152, -1.773)
H12: at (-1.373, -1.781, -1.830)
H13: at (2.905, -0.473, -2.720)
C14: at (1.320, -0.750, 0.164)
Cl15: at (-1.978, 2.429, 4.064)
H16: at (-0.831, 3.172, 1.581)
N17: at (2.303, -0.724, -1.953)
C18: at (-1.862, 0.832, -2.016)
H19: at (0.360, -1.520, 2.539)
C20: at (0.538, 0.093, 1.133)
O21: at (1.190, -2.447, -2.995)
C22: at (-0.683, 0.214, 3.227)
C23: at (2.263, -0.003, -0.771)
H24: at (1.983, -1.399, 0.744)
C25: at (1.342, -1.710, -2.055)
C26: at (-0.862, -1.092, -1.149)
H27: at (-2.380, 1.046, -1.077)
H28: at (-2.519, 0.242, -2.660)
H29: at (-1.024, -0.244, 4.144)

Bonds of each atom but hydrogen, with their lengths:
C1: C4 1.388, H6 1.079, C20 1.394
C4: C1 1.388, C8 1.388, H16 1.080
C5: H19 1.083, C20 1.395, C22 1.390
C8: C4 1.388, Cl15 1.730, C22 1.388
C9: H7 1.089, C14 1.546, C25 1.523, C26 1.518
O10: C23 1.203
O11: C18 1.412, C26 1.408
C14: C9 1.546, C20 1.504, C23 1.524, H24 1.094
Cl15: C8 1.730
N17: H13 1.007, C23 1.385, C25 1.381
C18: H2 1.085, O11 1.412, H27 1.094, H28 1.093
C20: C1 1.394, C5 1.395, C14 1.504
O21: C25 1.204
C22: C5 1.390, C8 1.388, H29 1.080
C23: O10 1.203, C14 1.524, N17 1.385
C25: C9 1.523, N17 1.381, O21 1.204
C26: H3 1.096, C9 1.518, O11 1.408, H12 1.095

Double bonds: O10=C23, O21=C25
Aromatic bonds: C1:C4, C1:C20, C4:C8, C5:C20, C5:C22, C8:C22

SMILES: COC[C@H]1C(=O)NC(=O)[C@H]1c1ccc(Cl)cc1

Atoms in the order of the SMILES: C18, O11, C26, C9, C25, O21, N17, C23, O10, C14, C20, C5, C22, C8, Cl15, C4, C1